**Calculated reaction enthalpies from bond strengths (isolated molecules, 298.15 K, bond dissociation enthalpies in kJ/mol, ±2 kJ/mol)**

Cc1coc(C(C)(C)C)n1 + C (methane) -> CC (ethane) + CC(C)(C)c1ncco1; broken C-C in Cc1coc(C(C)(C)C)n1 466, C-H in C (methane) 438; formed C-C in CC (ethane) 377, C-H in CC(C)(C)c1ncco1 497; ΔH 904 - 874 = 30 kJ/mol

Cc1coc(C(C)C)n1 + Cl (hydrogen chloride) -> Cc1coc(Cl)n1 + CCC (propane); broken C-C in Cc1coc(C(C)C)n1 462, Cl-H in Cl (hydrogen chloride) 431; formed C-Cl in Cc1coc(Cl)n1 416, C-H in CCC (propane) 412; ΔH 893 - 828 = 65 kJ/mol